Bond dissociation enthalpy by substituent, computed (isolated molecules, 298.15 K, ±0.5 kcal/mol):

substituent,molecule,product,bond dissociation enthalpy (kcal/mol)
H,CNS(=O)(=O)c1cccc(-c2ccccc2)c1,CNS(=O)(=O)c1c[c]cc(-c2ccccc2)c1 + [H],113.0
methyl,CCNS(=O)(=O)c1cccc(-c2ccccc2)c1,CCNS(=O)(=O)c1c[c]cc(-c2ccccc2)c1 + [H],113.0
amino,NCNS(=O)(=O)c1cccc(-c2ccccc2)c1,NCNS(=O)(=O)c1c[c]cc(-c2ccccc2)c1 + [H],113.1
mercapto,O=S(=O)(NCS)c1cccc(-c2ccccc2)c1,O=S(=O)(NCS)c1c[c]cc(-c2ccccc2)c1 + [H],113.1
fluoro,O=S(=O)(NCF)c1cccc(-c2ccccc2)c1,O=S(=O)(NCF)c1c[c]cc(-c2ccccc2)c1 + [H],113.1
chloro,O=S(=O)(NCCl)c1cccc(-c2ccccc2)c1,O=S(=O)(NCCl)c1c[c]cc(-c2ccccc2)c1 + [H],113.2
hydroxy,O=S(=O)(NCO)c1cccc(-c2ccccc2)c1,O=S(=O)(NCO)c1c[c]cc(-c2ccccc2)c1 + [H],113.2
bromo,O=S(=O)(NCBr)c1cccc(-c2ccccc2)c1,O=S(=O)(NCBr)c1c[c]cc(-c2ccccc2)c1 + [H],113.3

substituent,molecule,product,bond dissociation enthalpy (kcal/mol)
aminomethyl,NCc1csc(C(N)=O)n1,NCc1[c]sc(C(N)=O)n1 + [H],118.5
dimethylamino,CN(C)c1csc(C(N)=O)n1,CN(C)c1[c]sc(C(N)=O)n1 + [H],118.6
H,NC(=O)c1nccs1,NC(=O)c1nc[c]s1 + [H],118.7
benzyl,NC(=O)c1nc(Cc2ccccc2)cs1,NC(=O)c1nc(Cc2ccccc2)[c]s1 + [H],119.1
amino,NC(=O)c1nc(N)cs1,NC(=O)c1nc(N)[c]s1 + [H],119.2
methylthio,CSc1csc(C(N)=O)n1,CSc1[c]sc(C(N)=O)n1 + [H],119.3
ethynyl,C#Cc1csc(C(N)=O)n1,C#Cc1[c]sc(C(N)=O)n1 + [H],119.4
methoxycarbonyl,COC(=O)c1csc(C(N)=O)n1,COC(=O)c1[c]sc(C(N)=O)n1 + [H],119.7
trifluoromethyl,NC(=O)c1nc(C(F)(F)F)cs1,NC(=O)c1nc(C(F)(F)F)[c]s1 + [H],120.1
chloro,NC(=O)c1nc(Cl)cs1,NC(=O)c1nc(Cl)[c]s1 + [H],120.2
hydroxy,NC(=O)c1nc(O)cs1,NC(=O)c1nc(O)[c]s1 + [H],120.6
carbamoyl,NC(=O)c1csc(C(N)=O)n1,NC(=O)c1[c]sc(C(N)=O)n1 + [H],120.7

substituent,molecule,product,bond dissociation enthalpy (kcal/mol)
propargyl,C#CCCC(N)(C#N)[Si](C)(C)C,C#CCCC([NH])(C#N)[Si](C)(C)C + [H],96.2
carbamoyl,C[Si](C)(C)C(N)(C#N)CC(N)=O,C[Si](C)(C)C([NH])(C#N)CC(N)=O + [H],96.6
hydroxymethyl,C[Si](C)(C)C(N)(C#N)CCO,C[Si](C)(C)C([NH])(C#N)CCO + [H],97.0
H,CC(N)(C#N)[Si](C)(C)C,CC([NH])(C#N)[Si](C)(C)C + [H],97.3
phenoxy,C[Si](C)(C)C(N)(C#N)COc1ccccc1,C[Si](C)(C)C([NH])(C#N)COc1ccccc1 + [H],97.6
trifluoromethyl,C[Si](C)(C)C(N)(C#N)CC(F)(F)F,C[Si](C)(C)C([NH])(C#N)CC(F)(F)F + [H],97.7
dimethylphosphino,CP(C)CC(N)(C#N)[Si](C)(C)C,CP(C)CC([NH])(C#N)[Si](C)(C)C + [H],98.2
bromo,C[Si](C)(C)C(N)(C#N)CBr,C[Si](C)(C)C([NH])(C#N)CBr + [H],99.1